## Geometry and vibrations of CC(=O)Oc1ccc(C(F)(F)F)s1, C7H5F3O2S (calculated, gas phase, Å, at the energy minimum)

18
CC(=O)Oc1ccc(C(F)(F)F)s1 C7H5F3O2S
C -1.051 -0.803 -1.535
F -4.068 -1.393 0.057
O 2.351 1.548 -0.641
H 2.252 2.694 2.231
C 0.158 0.106 0.190
H -1.311 -1.042 -2.553
H 3.210 1.224 2.329
F -2.894 -3.186 0.164
H 3.745 2.555 1.269
H 0.796 0.389 -1.854
S -1.126 -0.682 1.028
C 2.888 2.020 1.661
O 1.040 0.739 1.022
C 0.088 -0.031 -1.166
C -3.030 -2.031 -0.502
F -3.369 -2.328 -1.757
C 2.108 1.438 0.524
C -1.788 -1.215 -0.467

Harmonic vibrations (cm^-1): 11, 21, 54, 89, 111, 117, 192, 251, 260, 321, 383, 412, 415, 511, 560, 562, 578, 590, 629, 655, 747, 757, 802, 829, 896, 909, 1022, 1029, 1071, 1077, 1174, 1201, 1208, 1238, 1257, 1344, 1373, 1411, 1480, 1487, 1522, 1608, 1831, 3069, 3144, 3187, 3234, 3290
Zero-point energy: 299 kJ/mol
Entropy at 298.15 K (vibrations below 60 cm^-1 counted as 60): 468.8 J/(mol K)
Rotational constants (GHz): 2.200, 0.322, 0.296